Conformers (calculated, isolated molecules, atoms numbered as in the SMILES, hydrogens last, ±0.004 eV)

**O=C(N[C@@H]1C[C@@H]2OCS[C@@H]2C1)O[C@@H]1CC[C@H]1O**

{"conformer": "1", "shape": "O1-C2-N3-C4 5°; C2-N3-C4-C5 -146°; O1-C2-O12-C13 -3°; C2-O12-C13-C14 166°; C15-C16-O17-H34 157°; hydrogen bond O17-H···O1 2.05 Å", "energy_above_the_lowest_ev": 0.000}
{"conformer": "2", "shape": "O1-C2-N3-C4 -8°; C2-N3-C4-C5 -80°; O1-C2-O12-C13 -3°; C2-O12-C13-C14 166°; C15-C16-O17-H34 157°; hydrogen bond O17-H···O1 2.05 Å", "energy_above_the_lowest_ev": 0.000}
{"conformer": "3", "shape": "O1-C2-N3-C4 -172°; C2-N3-C4-C5 -164°; O1-C2-O12-C13 -4°; C2-O12-C13-C14 166°; C15-C16-O17-H34 157°; hydrogen bond O17-H···O1 2.04 Å", "energy_above_the_lowest_ev": 0.052}
{"conformer": "4", "shape": "O1-C2-N3-C4 -1°; C2-N3-C4-C5 61°; O1-C2-O12-C13 -5°; C2-O12-C13-C14 167°; C15-C16-O17-H34 157°; hydrogen bond O17-H···O1 2.05 Å", "energy_above_the_lowest_ev": 0.075}
{"conformer": "5", "shape": "O1-C2-N3-C4 -177°; C2-N3-C4-C5 60°; O1-C2-O12-C13 -1°; C2-O12-C13-C14 167°; C15-C16-O17-H34 156°; hydrogen bond O17-H···O1 2.06 Å", "energy_above_the_lowest_ev": 0.111}

**O=C(N[C@@H]1C[C@@H]2OCS[C@@H]2C1)O[C@H]1CC[C@H]1O**

{"conformer": "1", "shape": "O1-C2-N3-C4 -4°; C2-N3-C4-C5 -75°; O1-C2-O12-C13 0°; C2-O12-C13-C14 -173°; C15-C16-O17-H34 156°; hydrogen bond O17-H···O1 2.10 Å", "energy_above_the_lowest_ev": 0.000}
{"conformer": "2", "shape": "O1-C2-N3-C4 -4°; C2-N3-C4-C5 -81°; O1-C2-O12-C13 2°; C2-O12-C13-C14 -173°; C15-C16-O17-H34 157°; hydrogen bond O17-H···O1 2.10 Å", "energy_above_the_lowest_ev": 0.037}
{"conformer": "3", "shape": "O1-C2-N3-C4 12°; C2-N3-C4-C5 -153°; O1-C2-O12-C13 2°; C2-O12-C13-C14 -173°; C15-C16-O17-H34 158°; hydrogen bond O17-H···O1 2.10 Å", "energy_above_the_lowest_ev": 0.059}
{"conformer": "4", "shape": "O1-C2-N3-C4 169°; C2-N3-C4-C5 -71°; O1-C2-O12-C13 0°; C2-O12-C13-C14 -173°; C15-C16-O17-H34 157°; hydrogen bond O17-H···O1 2.11 Å", "energy_above_the_lowest_ev": 0.075}
{"conformer": "5", "shape": "O1-C2-N3-C4 3°; C2-N3-C4-C5 58°; O1-C2-O12-C13 3°; C2-O12-C13-C14 -174°; C15-C16-O17-H34 157°; hydrogen bond O17-H···O1 2.11 Å", "energy_above_the_lowest_ev": 0.088}

**O=C(N[C@@H]1C[C@@H]2OCS[C@H]2C1)O[C@H]1CC[C@@H]1O**

{"conformer": "1", "shape": "O1-C2-N3-C4 7°; C2-N3-C4-C5 -166°; O1-C2-O12-C13 5°; C2-O12-C13-C14 -167°; C15-C16-O17-H34 -157°; hydrogen bond O17-H···O1 2.05 Å", "energy_above_the_lowest_ev": 0.000}
{"conformer": "2", "shape": "O1-C2-N3-C4 6°; C2-N3-C4-C5 -169°; O1-C2-O12-C13 4°; C2-O12-C13-C14 -166°; C15-C16-O17-H34 -157°; hydrogen bond O17-H···O1 2.05 Å", "energy_above_the_lowest_ev": 0.001}
{"conformer": "3", "shape": "O1-C2-N3-C4 5°; C2-N3-C4-C5 64°; O1-C2-O12-C13 5°; C2-O12-C13-C14 -166°; C15-C16-O17-H34 -158°; hydrogen bond O17-H···O1 2.06 Å", "energy_above_the_lowest_ev": 0.007}
{"conformer": "4", "shape": "O1-C2-N3-C4 -176°; C2-N3-C4-C5 -167°; O1-C2-O12-C13 2°; C2-O12-C13-C14 -166°; C15-C16-O17-H34 -157°; hydrogen bond O17-H···O1 2.04 Å", "energy_above_the_lowest_ev": 0.052}

**O=C(N[C@@H]1C[C@@H]2SCC[C@H]3CNCC[C@@]32O1)[C@H]1CC[C@@H](Cl)CC1**

{"conformer": "1", "shape": "O1-C2-N3-C4 12°; C2-N3-C4-C5 -161°; O1-C2-C17-C18 132°", "energy_above_the_lowest_ev": 0.000}
{"conformer": "2", "shape": "O1-C2-N3-C4 6°; C2-N3-C4-C5 -146°; O1-C2-C17-C18 73°", "energy_above_the_lowest_ev": 0.014}
{"conformer": "3", "shape": "O1-C2-N3-C4 2°; C2-N3-C4-C5 -144°; O1-C2-C17-C18 -43°", "energy_above_the_lowest_ev": 0.019}
{"conformer": "4", "shape": "O1-C2-N3-C4 7°; C2-N3-C4-C5 -65°; O1-C2-C17-C18 -27°", "energy_above_the_lowest_ev": 0.046}
{"conformer": "5", "shape": "O1-C2-N3-C4 -171°; C2-N3-C4-C5 -175°; O1-C2-C17-C18 -52°", "energy_above_the_lowest_ev": 0.056}